**Proton affinities, calculated (gas phase, 298.15 K, ±2 kJ/mol)**

**O=C(C[SiH3])C(O)Cc1ccccc1**

ion formed: atom | proton affinity (kJ/mol)
OC(Cc1ccccc1)C(=[OH+])C[SiH3]: O | 877

**CSc1ccc([N+](=O)[O-])nn1**

CSc1ccc([N+](=O)[O-])[nH+]n1: N | 878
CSc1ccc([N+](=O)[O-])n[nH+]1: N | 877
C[SH+]c1ccc([N+](=O)[O-])nn1: S | 757